**Conformers, calculated (isolated molecules, atoms numbered as in the SMILES, hydrogens last, machine-learned potential, ±0.1 kcal/mol)**

**CCCC(C)(C)c1ccccc1**

conformer,shape,ΔE (kcal/mol)
1,C1-C2-C3-C4 178°; C2-C3-C4-C5 63°; C3-C4-C7-C8 -57°,0.00
2,C1-C2-C3-C4 -179°; C2-C3-C4-C5 -59°; C3-C4-C7-C8 -69°,1.19
3,C1-C2-C3-C4 -65°; C2-C3-C4-C5 -53°; C3-C4-C7-C8 -128°,1.74
4,C1-C2-C3-C4 180°; C2-C3-C4-C5 60°; C3-C4-C7-C8 -179°,1.74
5,C1-C2-C3-C4 -100°; C2-C3-C4-C5 179°; C3-C4-C7-C8 124°,2.28

**CN(C)C(C)(C)CC(=O)O**

conformer,shape,ΔE (kcal/mol)
1,C1-N2-C4-C5 -45°; N2-C4-C7-C8 60°; C4-C7-C8-O9 143°; C7-C8-O10-H25 6°; hydrogen bond O10-H···N2 1.73 Å,0.00
2,C1-N2-C4-C5 49°; N2-C4-C7-C8 -49°; C4-C7-C8-O9 -73°; C7-C8-O10-H25 -179°,3.17
3,C1-N2-C4-C5 -167°; N2-C4-C7-C8 -169°; C4-C7-C8-O9 -76°; C7-C8-O10-H25 -179°,3.87
4,C1-N2-C4-C5 -54°; N2-C4-C7-C8 167°; C4-C7-C8-O9 69°; C7-C8-O10-H25 180°,4.49
5,C1-N2-C4-C5 163°; N2-C4-C7-C8 63°; C4-C7-C8-O9 70°; C7-C8-O10-H25 -179°,4.76